Computed electron affinities of radicals (gas phase, 298.15 K, machine-learned potential, ±0.5 kcal/mol)

radical: anion | electron affinity (kcal/mol)
[S]c1ccc2nc(Cc3ccccc3)[nH]c2c1: [S-]c1ccc2nc(Cc3ccccc3)[nH]c2c1 | 52.3
[S]c1ccc2nc[nH]c2c1: [S-]c1ccc2nc[nH]c2c1 | 53.7
[S]c1ccc2nc(S)[nH]c2c1: [S-]c1ccc2nc(S)[nH]c2c1 | 54.3
[S]c1ccc2nc(-c3ccccc3)[nH]c2c1: [S-]c1ccc2nc(-c3ccccc3)[nH]c2c1 | 55.1
[S]c1ccc2nc(Br)[nH]c2c1: [S-]c1ccc2nc(Br)[nH]c2c1 | 57.6
[S]c1nc2ccc(C3CC3)cc2[nH]1: [S-]c1nc2ccc(C3CC3)cc2[nH]1 | 64.0
[S]c1nc2ccc(Cc3ccccc3)cc2[nH]1: [S-]c1nc2ccc(Cc3ccccc3)cc2[nH]1 | 65.7
[S]c1nc2ccccc2[nH]1: [S-]c1nc2ccccc2[nH]1 | 65.8
c1cc2c(cc1C1CC1)[N]C(C1CC1)=N2: c1cc2nc(C3CC3)[n-]c2cc1C1CC1 | 66.8
[S]c1nc2ccc(S)cc2[nH]1: [S-]c1nc2ccc(S)cc2[nH]1 | 68.6
SC1=Nc2ccc(C3CC3)cc2[N]1: Sc1nc2ccc(C3CC3)cc2[n-]1 | 70.2
[S]c1nc2ccc(Br)cc2[nH]1: [S-]c1nc2ccc(Br)cc2[nH]1 | 70.7
SC1=Nc2ccccc2[N]1: Sc1nc2ccccc2[n-]1 | 72.8
SC1=Nc2ccc(Cc3ccccc3)cc2[N]1: Sc1nc2ccc(Cc3ccccc3)cc2[n-]1 | 72.9
c1ccc(C2=Nc3ccccc3[N]2)cc1: c1ccc(-c2nc3ccccc3[n-]2)cc1 | 73.7
Sc1ccc2c(c1)[N]C=N2: Sc1ccc2nc[n-]c2c1 | 74.1
SC1=Nc2ccc(S)cc2[N]1: Sc1ccc2nc(S)[n-]c2c1 | 74.6
C1=Nc2ccc(Cc3ccccc3)cc2[N]1: c1ccc(Cc2ccc3nc[n-]c3c2)cc1 | 74.7
Sc1ccc2c(c1)[N]C(Cc1ccccc1)=N2: Sc1ccc2nc(Cc3ccccc3)[n-]c2c1 | 74.8
Sc1ccc2c(c1)[N]C(c1ccccc1)=N2: Sc1ccc2nc(-c3ccccc3)[n-]c2c1 | 74.8
SC1=Nc2ccc(Br)cc2[N]1: Sc1nc2ccc(Br)cc2[n-]1 | 78.6
Sc1ccc2c(c1)[N]C(Br)=N2: Sc1ccc2nc(Br)[n-]c2c1 | 81.0